Computed reaction enthalpies from bond strengths (gas phase, 298.15 K, bond dissociation enthalpies in kcal/mol, ±0.5 kcal/mol)

CCc1c(C)cccc1C(C)(C)C + C -> CC + CCc1ccccc1C(C)(C)C; broken C-C in CCc1c(C)cccc1C(C)(C)C 100.0, C-H in C 104.7; formed C-C in CC 90.0, C-H in CCc1ccccc1C(C)(C)C 111.6; ΔH 204.7 - 201.6 = 3.1 kcal/mol

C#CCC#CCO + O -> OCC#CCO + C#C; broken C-C in C#CCC#CCO 110.8, O-H in O 118.6; formed C-O in OCC#CCO 80.5, C-H in C#C 133.2; ΔH 229.4 - 213.7 = 15.7 kcal/mol

CC(C)(C)c1cccc(C2CC2)n1 + S -> CS + CC(C)c1cccc(C2CC2)n1; broken C-C in CC(C)(C)c1cccc(C2CC2)n1 73.5, S-H in S 90.9; formed C-S in CS 74.4, C-H in CC(C)c1cccc(C2CC2)n1 85.8; ΔH 164.4 - 160.2 = 4.2 kcal/mol

C=CC=CC=CF + OO -> OC=CF + C=CC=CO; broken C-C in C=CC=CC=CF 121.2, O-O in OO 50.1; formed C-O in OC=CF 111.1, C-O in C=CC=CO 110.0; ΔH 171.3 - 221.1 = -49.8 kcal/mol